**Bonds broken and formed, computed (gas phase, 298.15 K, bond dissociation enthalpies in kJ/mol, from a machine-learned potential, ±1.8 kJ/mol)**

CC(O)C(N)O + water, O -> NC(O)O + ethanol, CCO
Broken: C-C in CC(O)C(N)O 360, O-H in water, O 496
Formed: C-O in NC(O)O 424, C-H in ethanol, CCO 396
ΔH = 856 - 820 = 36 kJ/mol